Tautomers (calculated, isolated molecules, 298.15 K, ±0.018 eV):

tautomer A: tautomer B | ΔH (A to B) (eV) | ΔG (A to B) (eV)
- CC(=O)Nc1ccsn1: C=C(O)Nc1ccsn1 | 0.988 | 1.019
- CC(=O)Nc1ccsn1: CC(=O)N=c1ccs[nH]1 | 0.607 | 0.627
- CC(=O)Nc1ccsn1: CC(O)=Nc1ccsn1 | 0.260 | 0.302
- CC(=O)Nc1ccsn1: C=C(O)N=c1ccs[nH]1 | 1.695 | 1.735
- CC(=O)Nc1cnon1: C=C(O)Nc1cnon1 | 1.054 | 1.067
- CC(=O)Nc1cnon1: CC(=O)N=c1cno[nH]1 | 0.828 | 0.841
- CC(=O)Nc1cnon1: C=C(O)N=c1cno[nH]1 | 1.836 | 1.876
- CC(=O)Nc1cnon1: CC(O)=Nc1cnon1 | 0.280 | 0.322
- CC(=O)Nc1conn1: C=C(O)Nc1conn1 | 1.124 | 1.129
- CC(=O)Nc1conn1: CC(O)=Nc1conn1 | 0.332 | 0.371